**Conformers (computed, isolated molecules, atoms numbered as in the SMILES, hydrogens last, ±0.004 eV)**

O=CN(CS)CCc1ccccc1:

| conformer | shape | energy above the lowest (eV) |
| --- | --- | --- |
| 1 | O1-C2-N3-C4 1°; C2-N3-C4-S5 77°; N3-C4-S5-H17 -69°; C2-N3-C6-C7 -88°; N3-C6-C7-C8 67° | 0.000 |
| 2 | O1-C2-N3-C4 -3°; C2-N3-C4-S5 -86°; N3-C4-S5-H17 70°; C2-N3-C6-C7 -111°; N3-C6-C7-C8 64° | 0.010 |
| 3 | O1-C2-N3-C4 -5°; C2-N3-C4-S5 -84°; N3-C4-S5-H17 69°; C2-N3-C6-C7 -104°; N3-C6-C7-C8 -59° | 0.011 |
| 4 | O1-C2-N3-C4 -5°; C2-N3-C4-S5 -81°; N3-C4-S5-H17 70°; C2-N3-C6-C7 -117°; N3-C6-C7-C8 -179° | 0.039 |

CS(=O)(=O)c1cc(Cc2ccc(CO)cn2)[nH]n1:

| conformer | shape | energy above the lowest (eV) |
| --- | --- | --- |
| 1 | C1-S2-C5-C6 -130°; C6-C7-C8-C9 -137°; C7-C8-C9-C10 127°; C11-C12-C13-O14 3°; C12-C13-O14-H29 179°; hydrogen bond N17-H···N16 2.19 Å | 0.000 |
| 2 | C1-S2-C5-C6 -132°; C6-C7-C8-C9 137°; C7-C8-C9-C10 -127°; C11-C12-C13-O14 7°; C12-C13-O14-H29 -178°; hydrogen bond N17-H···N16 2.20 Å | 0.001 |
| 3 | C1-S2-C5-C6 -135°; C6-C7-C8-C9 133°; C7-C8-C9-C10 -125°; C11-C12-C13-O14 127°; C12-C13-O14-H29 -60°; hydrogen bond N17-H···N16 2.24 Å | 0.003 |
| 4 | C1-S2-C5-C6 176°; C6-C7-C8-C9 -134°; C7-C8-C9-C10 125°; C11-C12-C13-O14 -46°; C12-C13-O14-H29 -63°; hydrogen bond N17-H···N16 2.24 Å | 0.005 |
| 5 | C1-S2-C5-C6 128°; C6-C7-C8-C9 135°; C7-C8-C9-C10 -124°; C11-C12-C13-O14 -168°; C12-C13-O14-H29 -175°; hydrogen bond N17-H···N16 2.22 Å | 0.014 |

N/C=C/C=N/C(F)F:

| conformer | shape | energy above the lowest (eV) |
| --- | --- | --- |
| 1 | H9-N1-C2-C3 -160°; C2-C3-C4-N5 -180°; C4-N5-C6-F7 -128° | 0.000 |
| 2 | H9-N1-C2-C3 -162°; C2-C3-C4-N5 3°; C4-N5-C6-F7 129° | 0.081 |
| 3 | H9-N1-C2-C3 -13°; C2-C3-C4-N5 -1°; C4-N5-C6-F7 -128° | 0.084 |

N/C=C/C=N\C(F)F:

| conformer | shape | energy above the lowest (eV) |
| --- | --- | --- |
| 1 | H9-N1-C2-C3 14°; C2-C3-C4-N5 -178°; C4-N5-C6-F7 177° | 0.000 |
| 2 | H9-N1-C2-C3 -11°; C2-C3-C4-N5 29°; C4-N5-C6-F7 157° | 0.137 |

N/C=C\C=N/C(F)F:

| conformer | shape | energy above the lowest (eV) |
| --- | --- | --- |
| 1 | H9-N1-C2-C3 162°; C2-C3-C4-N5 176°; C4-N5-C6-F7 -174° | 0.000 |
| 2 | H9-N1-C2-C3 -164°; C2-C3-C4-N5 179°; C4-N5-C6-F7 60° | 0.046 |

N/C=C\C=N\C(F)F:

| conformer | shape | energy above the lowest (eV) |
| --- | --- | --- |
| 1 | H9-N1-C2-C3 177°; C2-C3-C4-N5 2°; C4-N5-C6-F7 15°; hydrogen bond N1-H···N5 1.98 Å | 0.000 |
| 2 | H9-N1-C2-C3 17°; C2-C3-C4-N5 -179°; C4-N5-C6-F7 -128° | 0.273 |